Computed effects of one substituent (gas phase, 298.15 K, ±2 kJ/mol)

Bond dissociation enthalpy:

substituent	molecule	product	bond dissociation enthalpy (kJ/mol)
4-pyridyl	COCC1C=C(c2ccncc2)C1	COC[C]1C=C(c2ccncc2)C1 + [H]	356.8
cyano	COCC1C=C(C#N)C1	COC[C]1C=C(C#N)C1 + [H]	362.6
H	COCC1C=CC1	COC[C]1C=CC1 + [H]	377.7
difluoromethyl	COCC1C=C(C(F)F)C1	COC[C]1C=C(C(F)F)C1 + [H]	379.4
bromo	COCC1C=C(Br)C1	COC[C]1C=C(Br)C1 + [H]	382.0
amino	COCC1C=C(N)C1	COC[C]1C=C(N)C1 + [H]	382.8

substituent	molecule	product	bond dissociation enthalpy (kJ/mol)
propynyl	CC#CCSSCBr	[CH2]C#CC + [S]SCBr	202.3
methylthio	CSCSSCBr	[CH2]SC + [S]SCBr	226.5
bromo	BrCSSCBr	[CH2]Br + [S]SCBr	244.2
acetoxy	CC(=O)OCSSCBr	[CH2]OC(C)=O + [S]SCBr	248.9
chloromethyl	ClCCSSCBr	[CH2]CCl + [S]SCBr	254.1
H	CSSCBr	[CH3] + [S]SCBr	254.1
cyanomethyl	N#CCCSSCBr	[CH2]CC#N + [S]SCBr	257.2

Proton affinity:

substituent	molecule	product	proton affinity (kJ/mol)
nitro	NC(C(=O)NCCl)[N+](=O)[O-]	[NH3+]C(C(=O)NCCl)[N+](=O)[O-]	846.2
cyano	N#CC(N)C(=O)NCCl	N#CC([NH3+])C(=O)NCCl	849.4
carboxy	NC(C(=O)O)C(=O)NCCl	[NH3+]C(C(=O)O)C(=O)NCCl	890.6
ethynyl	C#CC(N)C(=O)NCCl	C#CC([NH3+])C(=O)NCCl	903.9
acetyl	CC(=O)C(N)C(=O)NCCl	CC(=O)C([NH3+])C(=O)NCCl	904.0
methyl	CC(N)C(=O)NCCl	CC([NH3+])C(=O)NCCl	908.7
hydroxymethyl	NC(CO)C(=O)NCCl	[NH3+]C(CO)C(=O)NCCl	913.7
ethyl	CCC(N)C(=O)NCCl	CCC([NH3+])C(=O)NCCl	918.6
methoxycarbonyl	COC(=O)C(N)C(=O)NCCl	COC(=O)C([NH3+])C(=O)NCCl	921.2
2-thienyl	NC(C(=O)NCCl)c1cccs1	[NH3+]C(C(=O)NCCl)c1cccs1	923.7
tert-butyl	CC(C)(C)C(N)C(=O)NCCl	CC(C)(C)C([NH3+])C(=O)NCCl	927.5
aminomethyl	NCC(N)C(=O)NCCl	NCC([NH3+])C(=O)NCCl	934.5